Proton affinities, calculated (gas phase, 298.15 K, machine-learned potential, ±0.03 eV):

**NCC(=O)Nc1ccccc1**

ion formed: atom; proton affinity (eV)
- [NH3+]CC(=O)Nc1ccccc1: N; 9.558
- NCC(=[OH+])Nc1ccccc1: O; 9.533

**NCCC(=O)Nc1cccc(-c2ccccc2)c1**

- [NH3+]CCC(=O)Nc1cccc(-c2ccccc2)c1: N; 9.935
- NCCC(=[OH+])Nc1cccc(-c2ccccc2)c1: O; 9.884

**NCCC(=O)Nc1cccc(Br)c1**

- [NH3+]CCC(=O)Nc1cccc(Br)c1: N; 9.804

**NCCC(=O)Nc1cccc(C(=O)O)c1**

- [NH3+]CCC(=O)Nc1cccc(C(=O)O)c1: N; 9.819

**NCCC(=O)Nc1cccc(C(F)(F)F)c1**

- [NH3+]CCC(=O)Nc1cccc(C(F)(F)F)c1: N; 9.738

**NCCC(=O)Nc1cccc(CN)c1**

- NCc1cccc(NC(=O)CC[NH3+])c1: N; 10.012
- NCCC(=[OH+])Nc1cccc(CN)c1: O; 9.967
- NCCC(=O)Nc1cccc(C[NH3+])c1: N; 9.924